Geometry, calculated (isolated molecules, Å, at the energy minimum):

20
C5H9ClF3NO
H -1.459 -1.644 1.352
C 1.919 1.648 0.658
N -1.517 0.657 -1.133
C 0.298 -1.444 0.151
C 1.270 -0.387 -0.317
H 0.081 -2.095 -0.696
H -2.963 -0.216 0.189
H 0.815 -2.044 0.901
C -2.020 -0.450 -0.317
H -2.216 -1.290 -0.986
Cl 2.680 -1.160 -1.097
F 2.449 2.125 1.768
C -0.999 -0.876 0.728
H -0.774 -0.038 1.391
F 0.774 2.311 0.429
O 1.709 0.332 0.829
H -2.169 0.871 -1.875
H -1.436 1.494 -0.569
F 2.729 1.923 -0.359
H 0.829 0.283 -1.047

Structure: NCCC[C@H](Cl)OC(F)(F)F

15
C6H7ClO
C -0.287 -0.371 -0.773
H -0.015 1.728 -1.199
H -1.073 -1.032 -0.406
H 2.320 -2.158 0.744
C -1.188 1.542 0.523
Cl 2.342 0.344 -0.465
H -1.644 1.139 -1.479
C 1.341 -2.006 0.261
O 0.673 -2.930 -0.125
H 0.712 -0.165 1.128
C -1.494 1.887 1.637
C 0.911 -0.559 0.129
C -0.791 1.072 -0.804
H -0.033 -0.697 -1.781
H -1.773 2.207 2.610

Structure: C#CCC[C@H](Cl)C=O